# Acidities, calculated (gas phase, 298.15 K, from a machine-learned potential, ±1.9 kJ/mol)

## O=C1OC(S)CC1Cl

ion formed         atom  deprotonation enthalpy (kJ/mol)
O=C1OC([S-])CC1Cl  S     1384
O=C1OC(S)C[C-]1Cl  C     1478

## O=C1OC(S)CC1O

ion formed        atom  deprotonation enthalpy (kJ/mol)
O=C1OC([S-])CC1O  S     1395
O=C1OC(S)CC1[O-]  O     1491
O=C1OC(S)C[C-]1O  C     1516